**Geometry and vibrations, computed (isolated molecules, Å, at the energy minimum)**

CN(c1nnno1)S(=O)(=O)c1nncs1, C4H4N6O3S2

Vibrational wavenumbers, cm⁻¹: 18, 34, 52, 91, 116, 145, 159, 172, 245, 295, 312, 342, 366, 379, 416, 502, 557, 582, 620, 634, 650, 666, 672, 764, 776, 840, 879, 915, 998, 1027, 1048, 1091, 1124, 1146, 1166, 1220, 1250, 1254, 1415, 1421, 1446, 1450, 1463, 1467, 1502, 1510, 1593, 3078, 3167, 3208, 3246
Zero-point energy: 296 kJ/mol
Entropy at 298.15 K (vibrations below 60 cm^-1 counted as 60): 487.5 J/(mol K)
Rotational constants (GHz): 0.748, 0.459, 0.378

19
CN(c1nnno1)S(=O)(=O)c1nncs1
C -0.027 1.531 1.826
N 0.546 0.341 1.168
C -0.096 -0.843 1.404
N -0.994 -1.022 2.336
N -1.347 -2.335 2.178
N -0.747 -2.903 1.252
O 0.145 -1.907 0.669
S 1.533 0.502 -0.153
O 2.444 -0.581 -0.190
O 1.962 1.852 -0.156
C 0.413 0.253 -1.495
N -0.794 0.735 -1.465
N -1.486 0.436 -2.602
C -0.764 -0.260 -3.435
S 0.823 -0.629 -2.902
H 0.627 2.368 1.625
H -0.071 1.331 2.892
H -1.026 1.720 1.440
H -1.141 -0.589 -4.390

COCN[C@@H](C#N)C(=O)O, C5H8N2O3

Vibrational wavenumbers, cm⁻¹: 32, 55, 63, 128, 133, 193, 206, 268, 324, 409, 427, 476, 536, 591, 602, 653, 721, 740, 908, 937, 992, 1031, 1115, 1176, 1180, 1185, 1204, 1240, 1293, 1334, 1358, 1406, 1416, 1480, 1504, 1506, 1509, 1521, 1825, 2300, 2980, 3000, 3044, 3060, 3123, 3149, 3555, 3768
Zero-point energy: 369 kJ/mol
Entropy at 298.15 K (vibrations below 60 cm^-1 counted as 60): 430.5 J/(mol K)
Rotational constants (GHz): 1.794, 0.954, 0.706

18
COCN[C@@H](C#N)C(=O)O
C -0.928 2.323 -0.177
O -1.636 1.102 -0.257
C -1.105 0.226 -1.231
N 0.184 -0.329 -0.916
C 0.238 -0.977 0.374
C -0.274 -2.354 0.290
N -0.718 -3.418 0.211
C 1.664 -0.931 0.904
O 2.488 -0.156 0.501
O 1.859 -1.799 1.897
H -1.468 2.959 0.517
H -0.883 2.812 -1.154
H 0.091 2.182 0.194
H -1.015 0.739 -2.192
H -1.830 -0.581 -1.315
H 0.938 0.341 -0.979
H -0.372 -0.459 1.128
H 2.767 -1.681 2.205

COCC(=O)Nc1nnc([Si](C)(C)CNN)[nH]1, C8H18N6O2Si

Vibrational wavenumbers, cm⁻¹: 26, 33, 42, 57, 66, 93, 106, 109, 112, 120, 138, 157, 162, 181, 193, 212, 227, 252, 264, 294, 314, 323, 369, 390, 422, 482, 494, 586, 615, 640, 660, 690, 702, 706, 721, 729, 778, 830, 835, 839, 848, 869, 882, 980, 981, 1024, 1027, 1031, 1039, 1044, 1094, 1156, 1163, 1166, 1190, 1230, 1238, 1257, 1260, 1284, 1292, 1293, 1344, 1365, 1395, 1450, 1457, 1460, 1465, 1467, 1475, 1478, 1483, 1488, 1501, 1502, 1520, 1547, 1637, 1673, 1744, 2945, 3008, 3012, 3031, 3031, 3052, 3057, 3072, 3111, 3115, 3122, 3139, 3155, 3435, 3464, 3515, 3558, 3613
Zero-point energy: 749 kJ/mol
Entropy at 298.15 K (vibrations below 60 cm^-1 counted as 60): 622.3 J/(mol K)
Rotational constants (GHz): 0.868, 0.201, 0.175

35
COCC(=O)Nc1nnc([Si](C)(C)CNN)[nH]1
C 5.535 2.624 -1.222
O 4.373 1.839 -1.053
C 3.290 2.598 -0.582
C 2.068 1.727 -0.392
O 1.018 2.207 0.002
N 2.252 0.419 -0.692
C 1.290 -0.564 -0.539
N 1.535 -1.844 -0.660
N 0.331 -2.484 -0.428
C -0.581 -1.566 -0.178
Si -2.366 -1.882 0.277
C -3.093 -3.075 -0.954
C -2.476 -2.589 1.993
C -3.261 -0.220 0.100
N -2.454 0.935 0.506
N -2.103 0.820 1.888
N -0.001 -0.325 -0.247
H 6.314 1.968 -1.596
H 5.360 3.428 -1.941
H 5.851 3.060 -0.271
H 3.024 3.395 -1.282
H 3.517 3.060 0.385
H 3.171 0.122 -0.979
H -3.043 -2.679 -1.968
H -4.136 -3.300 -0.723
H -2.532 -4.009 -0.934
H -1.955 -3.546 2.035
H -3.516 -2.758 2.277
H -2.025 -1.913 2.715
H -4.220 -0.268 0.640
H -3.506 -0.083 -0.957
H -2.978 1.787 0.342
H -2.878 1.094 2.486
H -1.336 1.457 2.062
H -0.470 0.563 -0.111

N#C[C@@H]1C[C@@H](F)OC1=O, C5H4FNO2

Vibrational wavenumbers, cm⁻¹: 80, 120, 136, 219, 384, 416, 477, 500, 556, 587, 711, 805, 819, 908, 964, 1026, 1064, 1104, 1131, 1154, 1210, 1290, 1305, 1372, 1390, 1402, 1493, 1892, 2308, 3077, 3096, 3157, 3166
Zero-point energy: 235 kJ/mol
Entropy at 298.15 K (vibrations below 60 cm^-1 counted as 60): 363.4 J/(mol K)
Rotational constants (GHz): 2.977, 1.317, 1.007

13
N#C[C@@H]1C[C@@H](F)OC1=O
N 3.222 0.347 -0.170
C 2.123 0.097 0.083
C 0.733 -0.238 0.353
C -0.137 -0.430 -0.887
C -1.501 -0.056 -0.340
F -2.057 -1.145 0.282
O -1.284 0.937 0.625
C -0.005 0.874 1.108
O 0.401 1.584 1.965
H 0.700 -1.124 0.990
H -0.128 -1.439 -1.285
H 0.152 0.273 -1.665
H -2.220 0.320 -1.059

N#C[C@@H]1C[C@H](F)OC1=O, C5H4FNO2

Vibrational wavenumbers, cm⁻¹: 65, 110, 142, 220, 383, 424, 458, 498, 539, 678, 716, 810, 828, 896, 945, 1007, 1062, 1110, 1134, 1158, 1225, 1244, 1331, 1353, 1396, 1406, 1488, 1886, 2302, 3096, 3117, 3151, 3168
Zero-point energy: 235 kJ/mol
Entropy at 298.15 K (vibrations below 60 cm^-1 counted as 60): 364.6 J/(mol K)
Rotational constants (GHz): 2.095, 1.765, 1.240

13
N#C[C@@H]1C[C@H](F)OC1=O
N 2.103 -0.242 2.100
C 1.310 -0.508 1.302
C 0.332 -0.848 0.271
C 0.427 0.034 -0.975
C -0.600 1.115 -0.684
F -0.020 2.127 0.029
O -1.586 0.522 0.118
C -1.095 -0.573 0.771
O -1.724 -1.197 1.559
H 0.416 -1.910 0.056
H 1.410 0.458 -1.147
H 0.115 -0.531 -1.851
H -1.088 1.551 -1.549

CP(C)[C@@H]1COC(=O)C1, C6H11O2P

Vibrational wavenumbers, cm⁻¹: 53, 84, 123, 180, 198, 209, 216, 264, 293, 328, 489, 513, 589, 689, 696, 732, 809, 826, 854, 875, 910, 926, 966, 967, 1056, 1073, 1099, 1177, 1191, 1232, 1276, 1299, 1319, 1333, 1336, 1401, 1467, 1468, 1472, 1478, 1482, 1529, 1853, 3024, 3026, 3027, 3042, 3045, 3113, 3115, 3125, 3128, 3134, 3147
Zero-point energy: 432 kJ/mol
Entropy at 298.15 K (vibrations below 60 cm^-1 counted as 60): 414.8 J/(mol K)
Rotational constants (GHz): 3.082, 0.795, 0.671

20
CP(C)[C@@H]1COC(=O)C1
C 1.935 0.061 1.476
P 1.213 0.648 -0.108
C 0.542 2.262 0.452
C -0.351 -0.327 -0.091
C -0.133 -1.817 -0.353
O -1.360 -2.299 -0.923
C -2.062 -1.270 -1.464
O -3.101 -1.431 -2.031
C -1.313 0.026 -1.221
H 2.804 0.670 1.721
H 2.273 -0.970 1.370
H 1.219 0.119 2.298
H -0.051 2.710 -0.344
H 1.369 2.936 0.670
H -0.076 2.160 1.346
H -0.857 -0.204 0.870
H 0.672 -1.985 -1.072
H 0.060 -2.394 0.547
H -2.009 0.829 -1.002
H -0.776 0.275 -2.141